Electron affinities of radicals (computed, gas phase, 298.15 K, ±2 kJ/mol):

{"radical": "CC(=O)[CH]C(O)CC(C)C", "anion": "CC(=O)[CH-]C(O)CC(C)C", "electron_affinity_kj_per_mol": 215}
{"radical": "[CH2]C(=O)CC(O)CC(C)C", "anion": "[CH2-]C(=O)CC(O)CC(C)C", "electron_affinity_kj_per_mol": 229}
{"radical": "CC(=O)CC([O])CC(C)C", "anion": "CC(=O)CC([O-])CC(C)C", "electron_affinity_kj_per_mol": 243}